Conformers of O=C[C@@H]1C[C@H]1/C=C\Br, calculated (isolated molecules, atoms numbered as in the SMILES, hydrogens last, ±0.4 kJ/mol)

conformer,shape,ΔE (kJ/mol)
1,O1-C2-C3-C4 27°; C4-C5-C6-C7 -152°,0.00
2,O1-C2-C3-C4 -147°; C4-C5-C6-C7 -149°,1.03
3,O1-C2-C3-C4 33°; C4-C5-C6-C7 -73°,9.17
4,O1-C2-C3-C4 -147°; C4-C5-C6-C7 -73°,9.57
5,O1-C2-C3-C4 30°; C4-C5-C6-C7 35°,10.22

15
O=C[C@@H]1C[C@H]1/C=C\Br conformer 1, 0.00 kJ/mol
O 2.1857 -1.7507 0.6458
C 1.3176 -1.3385 1.3812
C 0.0155 -0.8313 0.8989
C -0.4967 -1.3656 -0.4127
C 0.0588 0.0173 -0.3750
C -0.8517 1.1642 -0.4595
C -0.5679 2.3730 -0.9388
Br 1.1203 2.8605 -1.6157
H 1.4722 -1.3179 2.4725
H -0.7021 -0.5441 1.6533
H -1.5660 -1.4774 -0.5105
H 0.1153 -2.1245 -0.8756
H 1.0507 0.1448 -0.7834
H -1.8652 1.0157 -0.0999
H -1.2865 3.1746 -0.9805

15
O=C[C@@H]1C[C@H]1/C=C\Br conformer 2, 1.03 kJ/mol
O 1.4219 -2.7227 1.3653
C 0.7771 -1.7034 1.4005
C 0.9725 -0.5577 0.4943
C 0.7061 0.8195 1.0447
C -0.2813 0.2171 0.0991
C -0.3656 0.7161 -1.2782
C -1.4511 0.7469 -2.0473
Br -3.1430 0.1293 -1.4947
H -0.0302 -1.5674 2.1474
H 1.7456 -0.6759 -0.2503
H 0.4193 0.8944 2.0834
H 1.3368 1.6160 0.6807
H -1.2063 -0.1410 0.5287
H 0.5482 1.1011 -1.7186
H -1.4498 1.1277 -3.0549

15
O=C[C@@H]1C[C@H]1/C=C\Br conformer 3, 9.17 kJ/mol
O 0.4958 1.5831 2.4563
C -0.1447 1.9484 1.4964
C -0.5591 1.0449 0.4032
C -0.8706 -0.3917 0.7751
C 0.3887 -0.0838 0.0466
C 0.5423 -0.4602 -1.3787
C 0.7199 -1.7009 -1.8241
Br 0.7928 -3.1951 -0.6844
H -0.4515 3.0033 1.3997
H -1.1267 1.4886 -0.4023
H -1.6643 -0.8748 0.2266
H -0.7879 -0.6300 1.8247
H 1.2867 -0.1071 0.6519
H 0.5321 0.3256 -2.1260
H 0.8463 -1.9504 -2.8649

15
O=C[C@@H]1C[C@H]1/C=C\Br conformer 4, 9.57 kJ/mol
O 1.8739 -2.7872 1.0151
C 1.4795 -1.6477 1.0702
C 0.8412 -0.9243 -0.0427
C 1.0858 0.5671 -0.1350
C -0.2454 0.0691 0.3129
C -1.4266 0.1754 -0.5766
C -2.0654 1.3077 -0.8578
Br -1.5441 2.9740 -0.1575
H 1.5805 -1.0578 2.0037
H 0.7327 -1.4806 -0.9625
H 1.7326 1.0141 0.6058
H 1.1599 0.9815 -1.1283
H -0.4526 0.1753 1.3717
H -1.8204 -0.7311 -1.0223
H -2.9316 1.3645 -1.4967